## Reaction energies (computed, gas phase, 298.15 K, ±2 kJ/mol)

reaction: type | reaction enthalpy (kJ/mol) | Gibbs energy of reaction (kJ/mol)
allylcyclopropane, C=CCC1CC1 + water, O ⇌ OCCCC1CC1: reverse of the loss of water | -35 | 13
CCCCCCO ⇌ OCCCC1CC1 + hydrogen, [H][H]: reverse of the opening of the three-membered ring with hydrogen | 150 | 121
O=CCCC1CC1 + hydrogen, [H][H] ⇌ OCCCC1CC1: reverse of the loss of hydrogen from the alcohol | -67 | -30
OCCCC1(Cl)CC1 + hydrogen chloride, Cl ⇌ OCCCC1CC1 + chlorine, ClCl: reverse of the chlorination of a saturated carbon | 132 | 128
methylcyclopropane, CC1CC1 + 1-propanol, CCCO ⇌ OCCCC1CC1 + methane, C: reverse of the exchange of groups with methane | -13 | -3
CCCC1CC1 + methanol, CO ⇌ OCCCC1CC1 + methane, C: reverse of the exchange of groups with methane | -23 | -14
CC(C)CCCO ⇌ OCCCC1CC1 + hydrogen, [H][H]: reverse of the opening of the three-membered ring with hydrogen | 155 | 124
OCCC(Cl)C1CC1 + hydrogen chloride, Cl ⇌ OCCCC1CC1 + chlorine, ClCl: reverse of the chlorination of a saturated carbon | 138 | 136
COOC(=O)CC(C)CBr ⇌ C=C(C)CC(=O)OOC + hydrogen bromide, Br: reverse of the addition of hydrogen bromide to the C=C bond | 68 | 22
COOC(=O)CC(C)(C)Cl ⇌ C=C(C)CC(=O)OOC + hydrogen chloride, Cl: reverse of the addition of hydrogen chloride to the C=C bond | 71 | 24
COOC(=O)CC(C)CO ⇌ C=C(C)CC(=O)OOC + water, O: reverse of the addition of water to the C=C bond | 34 | -14
COOC(=O)CC1(C)CC=CCC1 ⇌ C=C(C)CC(=O)OOC + 1,3-butadiene, C=CC=C: reverse of the Diels-Alder reaction with 1,3-butadiene | 166 | 100
C=CCC(=O)OOC + ethane, CC ⇌ C=C(C)CC(=O)OOC + methane, C: reverse of the exchange of groups with methane | -26 | -21
C=C(C)C(Cl)C(=O)OOC + hydrogen chloride, Cl ⇌ C=C(C)CC(=O)OOC + chlorine, ClCl: reverse of the chlorination of a saturated carbon | 105 | 102
COOC(=O)CC(C)(C)Br ⇌ C=C(C)CC(=O)OOC + hydrogen bromide, Br: reverse of the addition of hydrogen bromide to the C=C bond | 79 | 30
COOC(=O)CC(C)(Br)CBr ⇌ C=C(C)CC(=O)OOC + bromine, BrBr: reverse of the addition of bromine to the C=C bond | 123 | 71
NC(=O)c1c(F)csc1Cl + hydrogen chloride, Cl ⇌ NC(=O)c1cscc1F + chlorine, ClCl: reverse of the chlorination of the aromatic ring | 90 | 88
NC(=O)c1csc([N+](=O)[O-])c1F + water, O ⇌ NC(=O)c1cscc1F + nitric acid, O[N+](=O)[O-]: reverse of the nitration of the aromatic ring with nitric acid | 90 | 84
ammonia, N + O=C(O)c1cscc1F ⇌ NC(=O)c1cscc1F + water, O: reverse of the hydrolysis of the C(=O)-N bond | -15 | -16
NC(=O)c1c(F)csc1[N+](=O)[O-] + water, O ⇌ NC(=O)c1cscc1F + nitric acid, O[N+](=O)[O-]: reverse of the nitration of the aromatic ring with nitric acid | 76 | 69
Cc1cscc1F + formamide, NC=O ⇌ NC(=O)c1cscc1F + methane, C: reverse of the exchange of groups with methane | -35 | -24
NC(=O)c1csc(Cl)c1F + hydrogen chloride, Cl ⇌ NC(=O)c1cscc1F + chlorine, ClCl: reverse of the chlorination of the aromatic ring | 98 | 96
COC1NC1Cl + hydrogen chloride, Cl ⇌ COC1CN1 + chlorine, ClCl: reverse of the chlorination of a saturated carbon | 124 | 123
COC1(Cl)CN1 + hydrogen chloride, Cl ⇌ COC1CN1 + chlorine, ClCl: reverse of the chlorination of a saturated carbon | 134 | 131
C#CCC#CC=O + hydrogen, [H][H] ⇌ C#CCC#CCO: reverse of the loss of hydrogen from the alcohol | -77 | -41
C#CCC=CCO ⇌ C#CCC#CCO + hydrogen, [H][H]: reverse of the hydrogenation of the C#C bond to C=C | 182 | 142
C=CCC#CCO ⇌ C#CCC#CCO + hydrogen, [H][H]: reverse of the hydrogenation of the C#C bond to C=C | 180 | 142
C#CCC#CC(O)Cl + hydrogen chloride, Cl ⇌ C#CCC#CCO + chlorine, ClCl: reverse of the chlorination of a saturated carbon | 127 | 124
propyne, C#CC + CC#CCO ⇌ C#CCC#CCO + methane, C: reverse of the exchange of groups with methane | 8 | 14
C#CC(Cl)C#CCO + hydrogen chloride, Cl ⇌ C#CCC#CCO + chlorine, ClCl: reverse of the chlorination of a saturated carbon | 96 | 94
acetylene, C#C + CCC#CCO ⇌ C#CCC#CCO + methane, C: reverse of the exchange of groups with methane | -15 | -15
OCCC=CC=CF ⇌ C=CC=CC=CF + water, O: reverse of the addition of water to the C=C bond | 15 | -29
C=CC=CC1CC=CCC1F ⇌ C=CC=CC=CF + 1,3-butadiene, C=CC=C: reverse of the Diels-Alder reaction with 1,3-butadiene | 159 | 98
FC=CC=CCCCl ⇌ C=CC=CC=CF + hydrogen chloride, Cl: reverse of the addition of hydrogen chloride to the C=C bond | 41 | -1
CC(O)C=CC=CF ⇌ C=CC=CC=CF + water, O: reverse of the addition of water to the C=C bond | 30 | -16
C=CC=CCCF ⇌ C=CC=CC=CF + hydrogen, [H][H]: reverse of the hydrogenation of the C=C bond | 102 | 67
FC=CC1C=CCCC1 ⇌ C=CC=CC=CF + ethylene, C=C: reverse of the Diels-Alder reaction with ethylene | 144 | 86
FC=CC=CC1CC=CCC1 ⇌ C=CC=CC=CF + 1,3-butadiene, C=CC=C: reverse of the Diels-Alder reaction with 1,3-butadiene | 147 | 87
C=CC1C=CC(F)CC1 ⇌ C=CC=CC=CF + ethylene, C=C: reverse of the Diels-Alder reaction with ethylene | 153 | 95
CCOC(=O)CO + formic acid, O=CO ⇌ O=C(O)COC(=O)CO + methane, C: reverse of the exchange of groups with methane | -22 | -13
O=C(O)COC(=O)C(O)Cl + hydrogen chloride, Cl ⇌ O=C(O)COC(=O)CO + chlorine, ClCl: reverse of the chlorination of a saturated carbon | 124 | 120
2 O=C(O)CO ⇌ O=C(O)COC(=O)CO + water, O: reverse of the hydrolysis of the C(=O)-O bond | -5 | 1
CNC(=O)COC(=O)CO + water, O ⇌ O=C(O)COC(=O)CO + methylamine, CN: reverse of the condensation of the acid with methylamine | 30 | 29
COC(=O)CO + carbon dioxide, O=C=O ⇌ O=C(O)COC(=O)CO: reverse of the loss of carbon dioxide | 34 | 80
O=CC(=O)OCC(=O)O + hydrogen, [H][H] ⇌ O=C(O)COC(=O)CO: reverse of the loss of hydrogen from the alcohol | -110 | -74
O=C(CO)OC(Cl)C(=O)O + hydrogen chloride, Cl ⇌ O=C(O)COC(=O)CO + chlorine, ClCl: reverse of the chlorination of a saturated carbon | 99 | 97
COC(=O)COC(=O)CO + water, O ⇌ O=C(O)COC(=O)CO + methanol, CO: reverse of the esterification with methanol | 22 | 17
COC(C)(O)COCCl + hydrogen chloride, Cl ⇌ COCC(C)(O)OC + chlorine, ClCl: reverse of the chlorination of a saturated carbon | 126 | 123
C=C(COC)OC + water, O ⇌ COCC(C)(O)OC: reverse of the loss of water | -71 | -23
COCC(C)(O)OCCl + hydrogen chloride, Cl ⇌ COCC(C)(O)OC + chlorine, ClCl: reverse of the chlorination of a saturated carbon | 133 | 131
COC=C(C)OC + water, O ⇌ COCC(C)(O)OC: reverse of the loss of water | -71 | -21
ethane, CC + COCC(O)OC ⇌ COCC(C)(O)OC + methane, C: reverse of the exchange of groups with methane | -30 | -25
CCOC + COC(C)O ⇌ COCC(C)(O)OC + methane, C: reverse of the exchange of groups with methane | -25 | -14
2-propanol, CC(C)O + methanol, CO ⇌ COOC(C)C + hydrogen, [H][H]: reverse of the reduction of the peroxide with hydrogen | 281 | 295
COOC(C)CCl + hydrogen chloride, Cl ⇌ COOC(C)C + chlorine, ClCl: reverse of the chlorination of a saturated carbon | 117 | 115
ethane, CC + CCOOC ⇌ COOC(C)C + methane, C: reverse of the exchange of groups with methane | -29 | -24
CC(C)OOCCl + hydrogen chloride, Cl ⇌ COOC(C)C + chlorine, ClCl: reverse of the chlorination of a saturated carbon | 134 | 131
ClC1(C2CC2)CC1Br ⇌ BrC1C=C1C1CC1 + hydrogen chloride, Cl: reverse of the addition of hydrogen chloride to the C=C bond | 117 | 69
OC1C(Br)C1C1CC1 ⇌ BrC1C=C1C1CC1 + water, O: reverse of the addition of water to the C=C bond | 92 | 43
BrC1C(Br)C1C1CC1 ⇌ BrC1C=C1C1CC1 + hydrogen bromide, Br: reverse of the addition of hydrogen bromide to the C=C bond | 117 | 70
ClC1C=C1C1CC1 + hydrogen bromide, Br ⇌ BrC1C=C1C1CC1 + hydrogen chloride, Cl: reverse of the exchange of bromine for chlorine | -16 | -15
CC(C)C1=CC1Br ⇌ BrC1C=C1C1CC1 + hydrogen, [H][H]: reverse of the opening of the three-membered ring with hydrogen | 150 | 117
ClC1(Br)C=C1C1CC1 + hydrogen chloride, Cl ⇌ BrC1C=C1C1CC1 + chlorine, ClCl: reverse of the chlorination of a saturated carbon | 111 | 109
BrC1C(Br)C1(Br)C1CC1 ⇌ BrC1C=C1C1CC1 + bromine, BrBr: reverse of the addition of bromine to the C=C bond | 154 | 104
CCCC1=CC1Br ⇌ BrC1C=C1C1CC1 + hydrogen, [H][H]: reverse of the opening of the three-membered ring with hydrogen | 144 | 113
Nc1cnc([N+](=O)[O-])[nH]1 + water, O ⇌ Nc1cnc[nH]1 + nitric acid, O[N+](=O)[O-]: reverse of the nitration of the aromatic ring with nitric acid | 116 | 108
Nc1[nH]cnc1[N+](=O)[O-] + water, O ⇌ Nc1cnc[nH]1 + nitric acid, O[N+](=O)[O-]: reverse of the nitration of the aromatic ring with nitric acid | 139 | 129
Nc1[nH]cnc1Cl + hydrogen chloride, Cl ⇌ Nc1cnc[nH]1 + chlorine, ClCl: reverse of the chlorination of the aromatic ring | 121 | 119
Nc1cnc(Cl)[nH]1 + hydrogen chloride, Cl ⇌ Nc1cnc[nH]1 + chlorine, ClCl: reverse of the chlorination of the aromatic ring | 116 | 114
acetylene, C#C + CC=CCl ⇌ C#CC=CCl + methane, C: reverse of the exchange of groups with methane | -29 | -27
C#CC(Br)CCl ⇌ C#CC=CCl + hydrogen bromide, Br: reverse of the addition of hydrogen bromide to the C=C bond | 50 | 7
C#CC(Cl)CCl ⇌ C#CC=CCl + hydrogen chloride, Cl: reverse of the addition of hydrogen chloride to the C=C bond | 39 | -5
C#CC(Br)C(Cl)Br ⇌ C#CC=CCl + bromine, BrBr: reverse of the addition of bromine to the C=C bond | 75 | 28
C#CCC(Cl)Br ⇌ C#CC=CCl + hydrogen bromide, Br: reverse of the addition of hydrogen bromide to the C=C bond | 49 | 5
C#CCC(Cl)Cl ⇌ C#CC=CCl + hydrogen chloride, Cl: reverse of the addition of hydrogen chloride to the C=C bond | 43 | -1
C=CC=CCl ⇌ C#CC=CCl + hydrogen, [H][H]: reverse of the hydrogenation of the C#C bond to C=C | 181 | 143
propyne, C#CC + vinyl chloride, C=CCl ⇌ C#CC=CCl + methane, C: reverse of the exchange of groups with methane | -20 | -15